Reaction enthalpies from bond strengths, calculated (isolated molecules, 298.15 K, bond dissociation enthalpies in kJ/mol, ±2 kJ/mol)

CCCC(=O)COC + chloromethane, CCl -> dimethyl ether, COC + CCCC(=O)CCl
Broken: O-C in CCCC(=O)COC 328.2, C-Cl in chloromethane, CCl 349.7
Formed: O-C in dimethyl ether, COC 349.5, C-Cl in CCCC(=O)CCl 319.1
ΔH = 677.9 - 668.6 = 9.3 kJ/mol

CCCC(=O)CS + water, O -> O=C(O)CS + propane, CCC
Broken: C-C in CCCC(=O)CS 354.2, O-H in water, O 496.4
Formed: C-O in O=C(O)CS 452.1, C-H in propane, CCC 424.1
ΔH = 850.6 - 876.2 = -25.6 kJ/mol

CCCC(=O)C[N+](=O)[O-] + hydrogen bromide, Br -> bromoethane, CCBr + CC(=O)C[N+](=O)[O-]
Broken: C-C in CCCC(=O)C[N+](=O)[O-] 349.2, Br-H in hydrogen bromide, Br 364.7
Formed: C-Br in bromoethane, CCBr 296.5, C-H in CC(=O)C[N+](=O)[O-] 402.5
ΔH = 713.9 - 699.0 = 14.9 kJ/mol